Relaxed molecules, calculated positions (Å). Atoms in the order of the SMILES, hydrogens last

## N#Cc1ccc(C/C(O)=C\C(N)=O)cc1

Double bonds: C8=C10, C11=O13
Triple bond: N1#C2
Aromatic bonds: C3:C4, C3:C15, C4:C5, C5:C6, C6:C14, C14:C15

Angles: N1–C2–C3 180°, C2–C3–C4 120°, C2–C3–C15 120°, C4–C3–C15 120°, C3–C4–C5 120°, C4–C5–C6 120°, C5–C6–C7 120°, C5–C6–C14 119°, C7–C6–C14 121°, C6–C7–C8 111°, C7–C8–O9 111°, C7–C8–C10 127°, O9–C8–C10 122°, C8–C10–C11 125°, C10–C11–N12 114°, C10–C11–O13 125°, N12–C11–O13 121°, C6–C14–C15 121°, C3–C15–C14 120°

C8=C10 E: O9 and C11 on opposite sides

atom x y z
N1 0.081 -2.638 5.166
C2 0.269 -2.132 4.141
C3 0.501 -1.510 2.870
C4 0.044 -0.212 2.633
C5 0.272 0.384 1.402
C6 0.956 -0.303 0.400
C7 1.177 0.349 -0.945
C8 0.069 0.004 -1.889
O9 0.236 -1.247 -2.384
C10 -0.980 0.771 -2.234
C11 -1.235 2.127 -1.719
N12 -2.276 2.762 -2.331
O13 -0.620 2.664 -0.809
C14 1.407 -1.599 0.644
C15 1.184 -2.205 1.871
H16 -0.483 0.320 3.412
H17 -0.084 1.386 1.202
H18 2.104 -0.022 -1.386
H19 1.227 1.427 -0.832
H20 -0.516 -1.480 -2.935
H21 -1.695 0.369 -2.942
H22 -2.670 2.412 -3.183
H23 -2.436 3.721 -2.084
H24 1.932 -2.137 -0.134
H25 1.536 -3.210 2.062

## O=C(O)C[C@H](O)[C@@H](O)CC(F)(F)F

Double bond: O1=C2

Angles: O1–C2–O3 122°, O1–C2–C4 125°, O3–C2–C4 112°, C2–C4–C5 111°, C4–C5–O6 112°, C4–C5–C7 113°, O6–C5–C7 107°, C5–C7–O8 106°, C5–C7–C9 112°, O8–C7–C9 112°, C7–C9–C10 113°, C9–C10–F11 112°, C9–C10–F12 112°, C9–C10–F13 112°, F11–C10–F12 107°, F11–C10–F13 107°, F12–C10–F13 106°

C5 [C@H]: H17, O6, C7 anticlockwise seen from C4
C7 [C@@H]: H19, O8, C9 clockwise seen from C5

atom x y z
O1 -0.943 2.700 1.981
C2 0.044 2.013 2.101
O3 0.902 2.164 3.122
C4 0.447 0.904 1.174
C5 -0.363 0.943 -0.111
O6 -1.739 0.734 0.130
C7 0.071 -0.119 -1.111
O8 1.440 0.131 -1.377
C9 -0.171 -1.529 -0.581
C10 -0.127 -2.569 -1.663
F11 -0.265 -3.802 -1.170
F12 1.044 -2.547 -2.337
F13 -1.091 -2.392 -2.572
H14 0.551 2.874 3.675
H15 0.281 -0.035 1.708
H16 1.514 0.980 0.967
H17 -0.202 1.913 -0.592
H18 -2.027 1.468 0.684
H19 -0.534 0.028 -2.010
H20 1.738 -0.483 -2.052
H21 -1.157 -1.581 -0.123
H22 0.585 -1.792 0.157

## COc1ccc([C@H](CO)C[N+](=O)[O-])cc1

Double bond: N11=O12
Aromatic bonds: C3:C4, C3:C15, C4:C5, C5:C6, C6:C14, C14:C15

Angles: C1–O2–C3 117°, O2–C3–C4 116°, O2–C3–C15 125°, C4–C3–C15 120°, C3–C4–C5 120°, C4–C5–C6 121°, C5–C6–C7 120°, C5–C6–C14 118°, C7–C6–C14 122°, C6–C7–C8 114°, C6–C7–C10 108°, C8–C7–C10 112°, C7–C8–O9 114°, C7–C10–N11 110°, C10–N11–O12 117°, C10–N11–O13 118°, O12–N11–O13 125°, C6–C14–C15 121°, C3–C15–C14 120°

C7 [C@H]: H21, C8, C10 anticlockwise seen from C6

atom x y z
C1 -1.214 3.315 -3.131
O2 -2.008 2.667 -2.157
C3 -1.380 1.784 -1.339
C4 -2.183 1.175 -0.373
C5 -1.628 0.264 0.510
C6 -0.270 -0.062 0.458
C7 0.295 -1.075 1.428
C8 1.646 -0.675 2.038
O9 2.734 -0.817 1.143
C10 0.375 -2.422 0.708
N11 0.884 -3.474 1.637
O12 2.100 -3.632 1.701
O13 0.069 -4.081 2.309
C14 0.516 0.547 -0.515
C15 -0.027 1.467 -1.410
H16 -1.881 3.985 -3.663
H17 -0.785 2.596 -3.832
H18 -0.412 3.891 -2.667
H19 -3.230 1.435 -0.329
H20 -2.260 -0.196 1.259
H21 -0.412 -1.179 2.254
H22 1.822 -1.259 2.944
H23 1.602 0.375 2.321
H24 2.993 -1.744 1.163
H25 1.073 -2.375 -0.122
H26 -0.606 -2.748 0.382
H27 1.571 0.313 -0.571
H28 0.615 1.926 -2.146

## OC/C=C(\O)Cc1ccc(C(F)(F)F)cc1

Double bond: C3=C4
Aromatic bonds: C7:C8, C7:C16, C8:C9, C9:C10, C10:C15, C15:C16

Angles: O1–C2–C3 113°, C2–C3–C4 123°, C3–C4–O5 124°, C3–C4–C6 126°, O5–C4–C6 110°, C4–C6–C7 114°, C6–C7–C8 121°, C6–C7–C16 121°, C8–C7–C16 119°, C7–C8–C9 121°, C8–C9–C10 120°, C9–C10–C11 121°, C9–C10–C15 120°, C11–C10–C15 119°, C10–C11–F12 112°, C10–C11–F13 112°, C10–C11–F14 112°, F12–C11–F13 107°, F12–C11–F14 107°, F13–C11–F14 107°, C10–C15–C16 120°, C7–C16–C15 121°

C3=C4 Z: C2 and O5 on the same side

atom x y z
O1 -0.944 1.499 -4.165
C2 -1.210 1.874 -2.803
C3 -0.758 0.841 -1.814
C4 -0.888 -0.475 -2.032
O5 -1.399 -1.001 -3.176
C6 -0.503 -1.568 -1.077
C7 0.018 -1.084 0.244
C8 -0.852 -0.834 1.302
C9 -0.378 -0.362 2.519
C10 0.983 -0.138 2.685
C11 1.521 0.400 3.976
F12 1.837 1.700 3.875
F13 0.643 0.290 4.977
F14 2.637 -0.236 4.352
C15 1.867 -0.383 1.638
C16 1.382 -0.853 0.427
H17 0.009 1.436 -4.264
H18 -2.291 2.011 -2.768
H19 -0.750 2.837 -2.585
H20 -0.338 1.172 -0.877
H21 -1.461 -0.281 -3.824
H22 0.238 -2.198 -1.572
H23 -1.386 -2.194 -0.929
H24 -1.911 -1.010 1.172
H25 -1.059 -0.177 3.337
H26 2.925 -0.214 1.775
H27 2.068 -1.047 -0.387